**Electron affinities of radicals (computed, gas phase, 298.15 K, machine-learned potential, ±0.019 eV)**

| radical | anion | electron affinity (eV) |
| --- | --- | --- |
| CN(C)C[N]C(=O)OCc1ccccc1 | CN(C)C[N-]C(=O)OCc1ccccc1 | 2.878 |
| [CH2]S(=O)CC(=N)N | [CH2-]S(=O)CC(=N)N | 2.139 |
| CS(=O)[CH]C(=N)N | CS(=O)[CH-]C(=N)N | 2.319 |
| CS(=O)CC([NH])=N | CS(=O)CC(=N)[NH-] | 2.448 |
| CC(C)c1cccc(C(=O)OCC[O])c1 | CC(C)c1cccc(C(=O)OCC[O-])c1 | 2.206 |